Bond lengths and angles (calculated, gas phase, atoms numbered as in the SMILES, hydrogens last):

**C=C/C(C)=C/B(O)O**

| bond | length (Å) |
| --- | --- |
| C1=C2 | 1.338 |
| C2-C3 | 1.465 |
| C3-C4 | 1.499 |
| C3=C5 | 1.353 |
| C5-B6 | 1.555 |
| B6-O7 | 1.364 |
| B6-O8 | 1.372 |
| C1-H9 | 1.080 |
| C1-H10 | 1.080 |
| C2-H11 | 1.084 |
| C4-H12 | 1.091 |
| C4-H13 | 1.091 |
| C4-H14 | 1.083 |
| C5-H15 | 1.090 |
| O7-H16 | 0.960 |
| O8-H17 | 0.956 |

| angle | value (degrees) |
| --- | --- |
| C1-C2-C3 | 125.3 |
| C2-C3-C4 | 117.3 |
| C2-C3-C5 | 118.6 |
| C4-C3-C5 | 124.1 |
| C3-C5-B6 | 129.9 |
| C5-B6-O7 | 123.1 |
| C5-B6-O8 | 120.6 |
| O7-B6-O8 | 116.3 |

**C=C/C(C)=C\B(O)O**

| bond | length (Å) |
| --- | --- |
| C1=C2 | 1.340 |
| C2-C3 | 1.464 |
| C3-C4 | 1.502 |
| C3=C5 | 1.353 |
| C5-B6 | 1.556 |
| B6-O7 | 1.372 |
| B6-O8 | 1.364 |
| C1-H9 | 1.080 |
| C1-H10 | 1.081 |
| C2-H11 | 1.080 |
| C4-H12 | 1.090 |
| C4-H13 | 1.091 |
| C4-H14 | 1.087 |
| C5-H15 | 1.089 |
| O7-H16 | 0.957 |
| O8-H17 | 0.960 |

| angle | value (degrees) |
| --- | --- |
| C1-C2-C3 | 124.1 |
| C2-C3-C4 | 117.4 |
| C2-C3-C5 | 122.2 |
| C4-C3-C5 | 120.4 |
| C3-C5-B6 | 129.9 |
| C5-B6-O7 | 120.5 |
| C5-B6-O8 | 123.2 |
| O7-B6-O8 | 116.3 |